Conformers, calculated (isolated molecules, atoms numbered as in the SMILES, hydrogens last, ±0.4 kJ/mol)

**Cn1cnc(OP(C)C)n1**

conformer: shape, energy above the lowest (kJ/mol)
- 1: N4-C5-O6-P7 -23°; C5-O6-P7-C8 86°, 0.0
- 2: N4-C5-O6-P7 -163°; C5-O6-P7-C8 176°, 0.7
- 3: N4-C5-O6-P7 0°; C5-O6-P7-C8 -51°, 6.6
- 4: N4-C5-O6-P7 179°; C5-O6-P7-C8 -51°, 8.1

**COc1cc(B(O)O)c(O[C@H]2C[C@H]3C[C@H]4CCN[C@@H]4C[C@@H]3C2)s1**

- 1: C1-O2-C3-C4 1°; C4-C5-B6-O7 178°; C5-B6-O7-H28 -2°; C5-B6-O8-H29 180°; C5-C9-O10-C11 -133°; C12 on C13 equatorial; C16 on C15 equatorial; N18 on C19 equatorial; C22 on C21 equatorial, 0.0
- 2: C1-O2-C3-C4 0°; C4-C5-B6-O7 -1°; C5-B6-O7-H28 -180°; C5-B6-O8-H29 -1°; C5-C9-O10-C11 -144°; C12 on C13 equatorial; C16 on C15 equatorial; N18 on C19 equatorial; C22 on C21 equatorial, 4.9
- 3: C1-O2-C3-C4 -1°; C4-C5-B6-O7 -179°; C5-B6-O7-H28 0°; C5-B6-O8-H29 -180°; C5-C9-O10-C11 156°; C12 on C13 equatorial; C16 on C15 equatorial; N18 on C19 equatorial; C22 on C21 equatorial, 5.0
- 4: C1-O2-C3-C4 145°; C4-C5-B6-O7 178°; C5-B6-O7-H28 -3°; C5-B6-O8-H29 0°; C5-C9-O10-C11 -129°; C12 on C13 equatorial; C16 on C15 equatorial; N18 on C19 equatorial; C22 on C21 equatorial, 18.2
- 5: C1-O2-C3-C4 -1°; C4-C5-B6-O7 -170°; C5-B6-O7-H28 -179°; C5-B6-O8-H29 -178°; C5-C9-O10-C11 -128°; C12 on C13 equatorial; C16 on C15 equatorial; N18 on C19 equatorial; C22 on C21 equatorial, 30.3

**COc1cc(B(O)O)c(O[C@H]2C[C@H]3C[C@@H]4CCN[C@@H]4C[C@@H]3C2)s1**

- 1: C1-O2-C3-C4 99°; C4-C5-B6-O7 180°; C5-B6-O7-H28 -2°; C5-B6-O8-H29 1°; C5-C9-O10-C11 -154°; C12 on C13 equatorial; C16 on C15 axial; N18 on C19 equatorial; C22 on C21 equatorial, 0.0
- 2: C1-O2-C3-C4 0°; C4-C5-B6-O7 166°; C5-B6-O7-H28 -2°; C5-B6-O8-H29 -3°; C5-C9-O10-C11 -87°; C12 on C13 equatorial; C16 on C15 axial; N18 on C19 equatorial; C22 on C21 equatorial, 0.3
- 3: C1-O2-C3-C4 0°; C4-C5-B6-O7 -5°; C5-B6-O7-H28 179°; C5-B6-O8-H29 179°; C5-C9-O10-C11 135°; C12 on C13 equatorial; C16 on C15 axial; N18 on C19 equatorial; C22 on C21 equatorial, 12.8
- 4: C1-O2-C3-C4 -1°; C4-C5-B6-O7 140°; C5-B6-O7-H28 -178°; C5-B6-O8-H29 -8°; C5-C9-O10-C11 -5°; C12 on C13 equatorial; C16 on C15 axial; N18 on C19 equatorial; C22 on C21 equatorial, 14.9

**CC(=O)/C=C/[C@H](O)c1cccs1**

- 1: C1-C2-C4-C5 180°; C4-C5-C6-O7 3°; C5-C6-O7-H19 -168°; C5-C6-C8-C9 -122°, 0.0
- 2: C1-C2-C4-C5 0°; C4-C5-C6-O7 3°; C5-C6-O7-H19 -169°; C5-C6-C8-C9 -119°, 0.2
- 3: C1-C2-C4-C5 1°; C4-C5-C6-O7 3°; C5-C6-O7-H19 -167°; C5-C6-C8-C9 68°, 3.5
- 4: C1-C2-C4-C5 0°; C4-C5-C6-O7 -130°; C5-C6-O7-H19 -171°; C5-C6-C8-C9 83°, 3.8
- 5: C1-C2-C4-C5 0°; C4-C5-C6-O7 136°; C5-C6-O7-H19 -175°; C5-C6-C8-C9 73°, 4.9